Geometry (computed, isolated molecules, Å, at the energy minimum):

**CC(=O)N[C@@H]1CCC[C@@H]1Oc1ccc2ccccc2c1, C17H19NO2**

Rotational constants (GHz): 0.642, 0.233, 0.193

39
CC(=O)N[C@@H]1CCC[C@@H]1Oc1ccc2ccccc2c1 C17H19NO2
C 1.274 -0.437 -1.995
C -2.801 4.122 -0.726
H -1.094 5.035 -1.688
H 0.038 -1.917 -1.331
H 3.324 -1.843 2.155
H -2.248 -0.950 2.074
H -0.285 0.812 -2.699
C -2.370 2.022 0.400
H 1.977 -4.081 -0.349
H 1.123 -3.882 2.387
H 0.919 1.140 0.073
C 1.921 -3.468 1.775
C 1.474 -3.369 0.302
C -1.005 2.095 0.025
O 0.181 -1.081 1.524
H 1.990 -0.131 1.147
H -0.437 -0.859 -3.268
C -0.565 3.204 -0.739
C 1.567 -1.132 1.185
C -0.107 1.061 0.399
C 1.763 -1.926 -0.115
C -1.929 -0.091 1.501
C -0.566 -0.016 1.115
H -4.292 2.993 0.306
H 2.808 -1.808 -0.406
C -2.802 0.900 1.153
H -3.841 0.836 1.451
H 0.477 3.255 -1.030
C 0.268 -0.059 -3.051
H 1.919 -1.788 3.217
C -3.253 3.056 0.011
H -3.482 4.909 -1.019
H 0.801 0.218 -3.956
C -1.443 4.193 -1.106
O 2.301 0.198 -1.812
H 0.401 -3.551 0.225
H 2.786 -4.117 1.891
N 0.955 -1.518 -1.237
C 2.250 -2.023 2.208

**CC(=O)N[C@@H]1CCC[C@H]1Oc1ccc2ccccc2c1, C17H19NO2**

Rotational constants (GHz): 0.591, 0.213, 0.166

39
CC(=O)N[C@@H]1CCC[C@H]1Oc1ccc2ccccc2c1 C17H19NO2
C -3.931 -2.476 -0.306
C -2.959 -1.508 -0.276
C -1.629 -1.803 -0.665
C 0.014 -3.410 -1.476
C -1.543 3.428 1.753
H -4.942 -2.234 -0.007
C -2.341 -4.099 -1.108
H 3.219 1.494 -1.839
C -3.621 -3.787 -0.725
H 4.478 2.317 0.391
C -0.258 2.954 1.122
C 0.667 -1.129 -1.020
H 2.432 2.852 1.609
H -1.342 4.344 2.303
H 0.622 1.486 -1.097
H 2.522 2.895 -0.999
C 2.642 1.793 1.465
H -0.429 1.169 2.087
H 1.348 0.064 1.283
C 3.645 1.620 0.327
H 4.050 0.607 0.324
C 2.773 1.839 -0.909
H -2.094 -5.102 -1.432
H -2.249 3.666 0.960
H -3.198 -0.501 0.041
C 1.498 1.074 -0.597
O 1.717 -0.270 -1.043
H 2.975 1.373 2.413
H -0.871 0.182 -0.305
H -1.988 2.696 2.424
C 0.980 -2.447 -1.444
C 1.365 1.103 0.953
O 0.381 3.654 0.351
H -4.394 -4.541 -0.745
H 1.998 -2.656 -1.740
H 0.258 -4.413 -1.802
C -1.321 -3.120 -1.087
C -0.612 -0.812 -0.635
N 0.137 1.699 1.450

**CC(=O)N[C@@H]1CCC[C@]2(N(C)C)CCNC[C@]12C, C14H27N3O**

Rotational constants (GHz): 0.619, 0.335, 0.303

45
CC(=O)N[C@@H]1CCC[C@]2(N(C)C)CCNC[C@]12C C14H27N3O
H 2.250 -0.948 -0.122
H -1.467 -1.869 2.941
H -1.078 -0.555 -1.323
H 1.145 0.858 -5.055
N -0.339 1.059 -2.320
H 1.292 -1.038 -1.594
N -0.644 -1.747 0.993
H -2.815 -0.390 0.627
C -1.930 1.215 -0.483
C -0.165 0.350 -3.465
H -0.293 2.060 -2.375
H 1.846 -1.134 1.923
C -2.392 0.594 0.828
C 0.049 -2.659 0.096
C -0.746 0.449 -1.063
H -0.487 -3.607 0.122
H 2.628 0.839 3.092
H -2.738 1.209 -1.216
H 1.051 1.591 3.035
H -1.590 -0.010 2.730
H 0.714 -0.785 3.212
C 1.735 0.949 2.476
H 0.177 2.238 -4.504
C -0.940 -2.482 2.217
H 0.223 2.343 0.766
H 2.249 0.382 -1.266
H -0.879 1.434 2.099
H 1.327 2.211 -0.585
H 0.027 -2.310 -0.930
N 2.103 1.657 1.256
H -3.178 1.207 1.274
C 0.168 1.166 -4.690
H 2.884 1.185 0.817
C 0.437 0.314 -0.077
H -1.588 -3.321 1.964
H 1.089 -2.866 0.384
H -0.561 0.940 -5.465
H -0.043 -2.890 2.703
C -1.235 0.448 1.807
H -1.654 2.262 -0.326
C -0.069 -0.393 1.234
C 0.987 1.708 0.322
O -0.257 -0.867 -3.513
C 1.087 -0.420 2.252
C 1.619 -0.377 -0.799

**CC(=O)N[C@@H]1CCC[C@@]2(O)COC[C@H](C=O)[C@@H]12, C12H19NO4**

Rotational constants (GHz): 0.615, 0.426, 0.312

36
CC(=O)N[C@@H]1CCC[C@@]2(O)COC[C@H](C=O)[C@@H]12 C12H19NO4
H 1.597 -0.876 2.459
O -0.132 2.671 1.449
H -2.638 1.612 -1.436
O -2.730 -0.337 -0.932
C 1.307 -1.142 1.442
H -2.054 -0.995 0.908
H 1.054 -0.493 -1.218
C -0.695 -1.586 -0.692
H 1.782 4.372 0.747
H -0.136 1.791 -1.033
H -0.270 0.319 1.401
C 2.107 3.497 1.303
H 3.075 3.168 0.931
N 1.467 1.203 0.817
C 0.596 0.042 0.798
C 0.426 -2.384 1.435
C 0.147 -0.298 -0.631
C -0.631 0.848 -1.294
H -2.690 -2.222 -0.211
H 0.962 -3.223 1.878
C 1.040 2.436 1.202
H -2.102 1.263 0.223
O -1.443 0.970 -3.563
O -0.835 -1.967 -2.058
C -0.530 0.768 -2.801
C -2.090 -1.316 -0.139
H 0.873 -3.003 -0.578
H 0.482 0.539 -3.184
H -0.667 -3.603 0.009
H -0.449 -2.209 2.066
H 2.226 -1.349 0.882
H 2.451 1.063 0.665
C -2.074 0.922 -0.816
C -0.004 -2.737 0.017
H -1.627 -1.529 -2.395
H 2.206 3.784 2.348

**CC(=O)N[C@@H]1CCC[C@]2(O)COC[C@@H](C=O)[C@@H]12, C12H19NO4**

Rotational constants (GHz): 0.654, 0.427, 0.344

36
CC(=O)N[C@@H]1CCC[C@]2(O)COC[C@@H](C=O)[C@@H]12 C12H19NO4
C 4.140 -0.231 0.512
H 0.674 -2.254 -1.087
H -0.196 2.750 -1.435
C 0.394 -0.934 0.580
C -0.642 2.680 -0.437
H -1.858 -2.547 0.610
H -0.574 3.657 0.039
C -0.189 0.224 -0.234
H -1.748 1.223 -2.240
O 2.559 -0.626 -1.234
H -1.522 -3.405 -0.886
H -1.512 -1.274 -2.138
H -2.678 0.893 0.981
C -2.236 1.182 -1.260
C 0.144 -2.260 -0.134
H 2.001 -0.443 1.842
H 4.186 -0.248 1.598
H -0.122 -0.964 1.540
H -3.312 1.080 -1.395
N 1.801 -0.734 0.901
O -2.029 2.398 -0.556
H -1.181 2.280 2.087
C 2.767 -0.545 -0.032
H 4.842 -0.957 0.109
H 0.293 0.211 -1.216
H 0.559 -3.068 0.470
H -3.033 -1.438 -1.253
O 0.410 1.240 2.725
C 0.089 1.615 0.372
O -2.364 -0.002 0.816
C -0.267 1.711 1.840
H 4.439 0.752 0.152
C -1.955 -1.310 -1.139
C -1.350 -2.469 -0.354
C -1.694 0.018 -0.449
H 1.165 1.796 0.307